# Bond dissociation enthalpies (computed, isolated molecules, 298.15 K, ±2 kJ/mol)

## OCC(Cc1ccco1)B(O)O

{"bond": "C-C", "radicals_formed": "OC[CH]B(O)O + [CH2]c1ccco1", "bond_dissociation_enthalpy_kj_per_mol": 285}
{"bond": "C-C", "radicals_formed": "[CH2]O + OB(O)[CH]Cc1ccco1", "bond_dissociation_enthalpy_kj_per_mol": 345}
{"bond": "C-H", "radicals_formed": "OCC([CH]c1ccco1)B(O)O + hydrogen atom, [H]", "bond_dissociation_enthalpy_kj_per_mol": 355}
{"bond": "C-H", "radicals_formed": "OC[C](Cc1ccco1)B(O)O + hydrogen atom, [H]", "bond_dissociation_enthalpy_kj_per_mol": 387}
{"bond": "C-H", "radicals_formed": "O[CH]C(Cc1ccco1)B(O)O + hydrogen atom, [H]", "bond_dissociation_enthalpy_kj_per_mol": 396}
{"bond": "C-O", "radicals_formed": "hydroxyl radical, [OH] + [CH2]C(Cc1ccco1)B(O)O", "bond_dissociation_enthalpy_kj_per_mol": 401}
{"bond": "C-B", "radicals_formed": "OC[CH]Cc1ccco1 + O[B]O", "bond_dissociation_enthalpy_kj_per_mol": 435}
{"bond": "O-H", "radicals_formed": "[O]CC(Cc1ccco1)B(O)O + hydrogen atom, [H]", "bond_dissociation_enthalpy_kj_per_mol": 443}
{"bond": "C-C", "radicals_formed": "[CH2]C(CO)B(O)O + [c]1ccco1", "bond_dissociation_enthalpy_kj_per_mol": 470}
{"bond": "O-H", "radicals_formed": "[O]B(O)C(CO)Cc1ccco1 + hydrogen atom, [H]", "bond_dissociation_enthalpy_kj_per_mol": 483}
{"bond": "C-H", "radicals_formed": "OCC(Cc1c[c]co1)B(O)O + hydrogen atom, [H]", "bond_dissociation_enthalpy_kj_per_mol": 501}
{"bond": "C-H", "radicals_formed": "OCC(Cc1cc[c]o1)B(O)O + hydrogen atom, [H]", "bond_dissociation_enthalpy_kj_per_mol": 501}
{"bond": "C-H", "radicals_formed": "OCC(Cc1[c]cco1)B(O)O + hydrogen atom, [H]", "bond_dissociation_enthalpy_kj_per_mol": 504}
{"bond": "B-O", "radicals_formed": "O[B]C(CO)Cc1ccco1 + hydroxyl radical, [OH]", "bond_dissociation_enthalpy_kj_per_mol": 632}

## CC(CC[N+](=O)[O-])C(N)=O

{"bond": "C-N", "radicals_formed": "[CH2]CC(C)C(N)=O + O=[N+][O-]", "bond_dissociation_enthalpy_kj_per_mol": 269}
{"bond": "C-C", "radicals_formed": "methyl radical, [CH3] + NC(=O)[CH]CC[N+](=O)[O-]", "bond_dissociation_enthalpy_kj_per_mol": 358}
{"bond": "C-C", "radicals_formed": "C[CH]C(N)=O + [CH2]C[N+](=O)[O-]", "bond_dissociation_enthalpy_kj_per_mol": 360}
{"bond": "C-C", "radicals_formed": "C[CH]CC[N+](=O)[O-] + N[C]=O", "bond_dissociation_enthalpy_kj_per_mol": 368}
{"bond": "C-H", "radicals_formed": "C[C](CC[N+](=O)[O-])C(N)=O + hydrogen atom, [H]", "bond_dissociation_enthalpy_kj_per_mol": 388}
{"bond": "C-C", "radicals_formed": "[CH2]C(C)C(N)=O + [CH2][N+](=O)[O-]", "bond_dissociation_enthalpy_kj_per_mol": 392}
{"bond": "C-H", "radicals_formed": "CC(C[CH][N+](=O)[O-])C(N)=O + hydrogen atom, [H]", "bond_dissociation_enthalpy_kj_per_mol": 412}
{"bond": "C-H", "radicals_formed": "CC([CH]C[N+](=O)[O-])C(N)=O + hydrogen atom, [H]", "bond_dissociation_enthalpy_kj_per_mol": 419}
{"bond": "C-N", "radicals_formed": "CC([C]=O)CC[N+](=O)[O-] + amino radical, [NH2]", "bond_dissociation_enthalpy_kj_per_mol": 423}
{"bond": "C-H", "radicals_formed": "[CH2]C(CC[N+](=O)[O-])C(N)=O + hydrogen atom, [H]", "bond_dissociation_enthalpy_kj_per_mol": 430}
{"bond": "N-H", "radicals_formed": "CC(CC[N+](=O)[O-])C([NH])=O + hydrogen atom, [H]", "bond_dissociation_enthalpy_kj_per_mol": 480}

## CCC1CC(C(C)(C)C)CCC1=O

{"bond": "C-C", "radicals_formed": "ethyl radical, [CH2]C + CC(C)(C)C1C[CH]C(=O)CC1", "bond_dissociation_enthalpy_kj_per_mol": 334}
{"bond": "C-C", "radicals_formed": "CCC1C[CH]CCC1=O + tert-butyl radical, C[C](C)C", "bond_dissociation_enthalpy_kj_per_mol": 349}
{"bond": "C-C", "radicals_formed": "CCC1CC([C](C)C)CCC1=O + methyl radical, [CH3]", "bond_dissociation_enthalpy_kj_per_mol": 358}
{"bond": "C-H", "radicals_formed": "CC[C]1CC(C(C)(C)C)CCC1=O + hydrogen atom, [H]", "bond_dissociation_enthalpy_kj_per_mol": 365}
{"bond": "C-C", "radicals_formed": "methyl radical, [CH3] + [CH2]C1CC(C(C)(C)C)CCC1=O", "bond_dissociation_enthalpy_kj_per_mol": 378}
{"bond": "C-H", "radicals_formed": "CCC1CC(C(C)(C)C)C[CH]C1=O + hydrogen atom, [H]", "bond_dissociation_enthalpy_kj_per_mol": 383}
{"bond": "C-H", "radicals_formed": "CCC1C[C](C(C)(C)C)CCC1=O + hydrogen atom, [H]", "bond_dissociation_enthalpy_kj_per_mol": 408}
{"bond": "C-H", "radicals_formed": "CCC1[CH]C(C(C)(C)C)CCC1=O + hydrogen atom, [H]", "bond_dissociation_enthalpy_kj_per_mol": 409}
{"bond": "C-H", "radicals_formed": "CCC1CC(C(C)(C)C)[CH]CC1=O + hydrogen atom, [H]", "bond_dissociation_enthalpy_kj_per_mol": 410}
{"bond": "C-H", "radicals_formed": "C[CH]C1CC(C(C)(C)C)CCC1=O + hydrogen atom, [H]", "bond_dissociation_enthalpy_kj_per_mol": 414}
{"bond": "C-H", "radicals_formed": "[CH2]CC1CC(C(C)(C)C)CCC1=O + hydrogen atom, [H]", "bond_dissociation_enthalpy_kj_per_mol": 425}
{"bond": "C-H", "radicals_formed": "[CH2]C(C)(C)C1CCC(=O)C(CC)C1 + hydrogen atom, [H]", "bond_dissociation_enthalpy_kj_per_mol": 425}